## Computed electron affinities of radicals (gas phase, 298.15 K, from a machine-learned potential, ±0.6 kcal/mol)

radical: anion, electron affinity (kcal/mol)
- CC(=O)NC1CCC[C](C(=O)O)O1: CC(=O)NC1CCC[C-](C(=O)O)O1, 41.1
- [CH2]C(=O)Nc1cccc(CCC(F)(F)F)c1: [CH2-]C(=O)Nc1cccc(CCC(F)(F)F)c1, 48.4
- [CH2]C(=O)NC1CCCC(C(=O)O)O1: [CH2-]C(=O)NC1CCCC(C(=O)O)O1, 48.5
- [CH2]C(=O)c1cccc(C(F)(F)F)n1: [CH2-]C(=O)c1cccc(C(F)(F)F)n1, 53.7
- O=[N+]([O-])c1nc([S])c[nH]1: O=[N+]([O-])c1nc([S-])c[nH]1, 63.0
- CC(=O)[N]c1cccc(CCC(F)(F)F)c1: CC(=O)[N-]c1cccc(CCC(F)(F)F)c1, 66.3
- O=[N+]([O-])C1=NC(S)=C[N]1: O=[N+]([O-])c1nc(S)c[n-]1, 83.0
- CC(=O)NC1CCCC(C([O])=O)O1: CC(=O)NC1CCCC(C(=O)[O-])O1, 87.1